Bond dissociation enthalpies (computed, gas phase, 298.15 K, machine-learned potential, ±0.03 eV)

**NC(=O)N1CCC(C(F)(F)F)CC1=O**

bond: radicals formed; bond dissociation enthalpy (eV)
C-N: amino radical, [NH2] + O=[C]N1CCC(C(F)(F)F)CC1=O; 4.507
C-N: N[C]=O + O=C1CC(C(F)(F)F)CC[N]1; 4.356
C-C: NC(=O)N1CC[CH]CC1=O + F[C](F)F; 4.222
C-F: NC(=O)N1CCC([C](F)F)CC1=O + fluorine atom, [F]; 5.543
N-H: [NH]C(=O)N1CCC(C(F)(F)F)CC1=O + hydrogen atom, [H]; 4.952
C-H: NC(=O)N1[CH]CC(C(F)(F)F)CC1=O + hydrogen atom, [H]; 4.087
C-H: NC(=O)N1C[CH]C(C(F)(F)F)CC1=O + hydrogen atom, [H]; 4.311
C-H: NC(=O)N1CC[C](C(F)(F)F)CC1=O + hydrogen atom, [H]; 4.258
C-H: NC(=O)N1CCC(C(F)(F)F)[CH]C1=O + hydrogen atom, [H]; 4.072

**NC(=O)N1CCC(Cc2ccccc2)CC1=O**

C-N: amino radical, [NH2] + O=[C]N1CCC(Cc2ccccc2)CC1=O; 4.479
C-N: N[C]=O + O=C1CC(Cc2ccccc2)CC[N]1; 4.340
C-C: NC(=O)N1CC[CH]CC1=O + benzyl radical, [CH2]c1ccccc1; 3.291
C-C: [CH2]C1CCN(C(N)=O)C(=O)C1 + phenyl radical, [c]1ccccc1; 4.507
N-H: [NH]C(=O)N1CCC(Cc2ccccc2)CC1=O + hydrogen atom, [H]; 4.929
C-H: NC(=O)N1[CH]CC(Cc2ccccc2)CC1=O + hydrogen atom, [H]; 4.076
C-H: NC(=O)N1C[CH]C(Cc2ccccc2)CC1=O + hydrogen atom, [H]; 4.265
C-H: NC(=O)N1CC[C](Cc2ccccc2)CC1=O + hydrogen atom, [H]; 4.169
C-H: NC(=O)N1CCC([CH]c2ccccc2)CC1=O + hydrogen atom, [H]; 3.857
C-H: NC(=O)N1CCC(Cc2[c]cccc2)CC1=O + hydrogen atom, [H]; 4.881
C-H: NC(=O)N1CCC(Cc2c[c]ccc2)CC1=O + hydrogen atom, [H]; 4.884
C-H: NC(=O)N1CCC(Cc2cc[c]cc2)CC1=O + hydrogen atom, [H]; 4.901
C-H: NC(=O)N1CCC(Cc2ccccc2)[CH]C1=O + hydrogen atom, [H]; 4.020

**NC(=O)N1CCC(S)CC1=O**

C-N: amino radical, [NH2] + O=[C]N1CCC(S)CC1=O; 4.497
C-N: N[C]=O + O=C1CC(S)CC[N]1; 4.344
C-S: NC(=O)N1CC[CH]CC1=O + sulfanyl radical, [SH]; 3.120
N-H: [NH]C(=O)N1CCC(S)CC1=O + hydrogen atom, [H]; 4.941
C-H: NC(=O)N1[CH]CC(S)CC1=O + hydrogen atom, [H]; 4.086
C-H: NC(=O)N1C[CH]C(S)CC1=O + hydrogen atom, [H]; 4.244
C-H: NC(=O)N1CC[C](S)CC1=O + hydrogen atom, [H]; 3.991
S-H: NC(=O)N1CCC([S])CC1=O + hydrogen atom, [H]; 3.819
C-H: NC(=O)N1CCC(S)[CH]C1=O + hydrogen atom, [H]; 4.010